Geometry and vibrations (calculated, gas phase, Å, at the energy minimum)

CP(C)CNC(=O)Cc1ccc(F)cc1, C11H15FNOP

Harmonic vibrations (cm^-1): 11, 38, 43, 60, 68, 80, 165, 189, 199, 229, 244, 268, 286, 300, 334, 366, 420, 421, 430, 495, 514, 553, 620, 636, 646, 673, 720, 725, 736, 766, 793, 830, 836, 850, 871, 887, 919, 942, 960, 966, 980, 988, 1035, 1101, 1112, 1178, 1194, 1230, 1253, 1267, 1283, 1314, 1315, 1320, 1325, 1334, 1338, 1448, 1449, 1459, 1471, 1472, 1476, 1486, 1553, 1558, 1641, 1659, 1738, 3018, 3028, 3053, 3062, 3104, 3114, 3117, 3122, 3122, 3135, 3178, 3180, 3216, 3216, 3633
Zero-point energy: 6.594 eV
Entropy at 298.15 K (vibrations below 60 cm^-1 counted as 60): 534.7 J/(mol K)
Rotational constants (GHz): 0.781, 0.328, 0.270

30
C11H15FNOP
H -1.505 -2.674 -2.982
H 3.284 0.045 -0.218
N 1.326 0.708 -0.483
H 0.175 1.148 1.958
H 2.960 1.715 0.243
C -1.648 -1.926 -2.218
H -0.553 -0.386 -3.225
C -1.122 -0.643 -2.341
H 0.795 1.014 3.615
H 1.269 -1.781 2.835
C 1.513 -1.390 1.848
H 2.139 -2.127 1.346
C -2.375 -2.232 -1.083
C -2.062 -0.034 -0.219
C -1.318 0.317 -1.348
C 2.562 0.702 0.268
H -1.355 2.445 -1.044
C 0.634 1.850 -0.716
P 2.437 0.188 2.047
H -2.225 0.700 0.559
F -2.887 -3.466 -0.953
H 1.372 2.309 2.557
H -3.175 -1.588 0.790
C 1.058 1.267 2.588
C -2.596 -1.308 -0.077
C -0.695 1.681 -1.449
H 0.581 -1.264 1.292
H -0.509 1.942 -2.492
O 1.040 2.955 -0.400
H 0.879 -0.166 -0.697

CS(=O)(=O)CC(=O)NCC(=O)O, C5H9NO5S

Harmonic vibrations (cm^-1): 20, 44, 58, 67, 116, 141, 189, 209, 244, 269, 286, 346, 378, 447, 485, 503, 511, 526, 628, 639, 653, 708, 747, 829, 893, 911, 985, 991, 1007, 1023, 1102, 1166, 1189, 1201, 1242, 1254, 1290, 1337, 1358, 1381, 1441, 1453, 1459, 1467, 1494, 1564, 1739, 1824, 3058, 3064, 3082, 3101, 3156, 3172, 3184, 3612, 3773
Zero-point energy: 4.278 eV
Entropy at 298.15 K (vibrations below 60 cm^-1 counted as 60): 479.6 J/(mol K)
Rotational constants (GHz): 1.881, 0.372, 0.344

21
C5H9NO5S
N -0.453 0.253 -1.041
O -0.735 -0.642 2.122
H 1.668 -1.038 3.529
C -1.807 2.017 -1.920
H 2.532 -1.915 2.234
H -0.139 2.289 -0.631
O -1.833 3.278 -2.369
C 0.639 -0.299 -0.478
C 1.798 -1.145 2.455
H -1.358 -0.184 -0.965
H 2.066 -0.200 1.990
O -2.768 1.294 -1.893
H -0.442 -2.197 -0.301
H 0.284 1.793 -2.257
H -2.742 3.461 -2.639
C -0.432 1.631 -1.451
O 1.709 0.281 -0.395
O -0.004 -3.013 2.257
C 0.454 -1.698 0.067
H 1.330 -2.304 -0.152
S 0.231 -1.664 1.840

CS(=O)(=O)CC(=O)NCC(F)(F)F, C5H8F3NO3S

Harmonic vibrations (cm^-1): 30, 46, 58, 66, 92, 155, 199, 245, 249, 266, 290, 338, 366, 377, 430, 469, 520, 536, 552, 579, 656, 683, 708, 736, 812, 850, 881, 922, 977, 992, 1017, 1110, 1160, 1186, 1206, 1215, 1260, 1285, 1314, 1337, 1362, 1380, 1430, 1436, 1461, 1463, 1475, 1591, 1762, 3061, 3076, 3093, 3160, 3161, 3168, 3176, 3553
Zero-point energy: 4.028 eV
Entropy at 298.15 K (vibrations below 60 cm^-1 counted as 60): 486.4 J/(mol K)
Rotational constants (GHz): 1.328, 0.415, 0.375

21
C5H8F3NO3S
H -2.401 1.214 0.852
H -1.555 1.334 2.413
H 1.576 2.038 -0.936
O -1.372 1.280 -1.270
C -1.898 -0.642 1.745
H 0.512 0.700 1.181
C 1.008 1.166 -1.262
F -0.946 -1.196 2.507
C -1.595 0.811 1.460
S 2.074 -0.203 -0.863
F -3.058 -0.765 2.390
F -1.971 -1.365 0.623
H 1.748 -2.478 -1.067
H 0.879 1.197 -2.340
C 1.126 -1.620 -1.310
C -0.365 1.130 -0.607
H 0.925 -1.586 -2.377
O 2.246 -0.207 0.567
H 0.207 -1.641 -0.730
N -0.360 0.957 0.740
O 3.220 -0.123 -1.714

CS(=O)(=O)CC(=O)NCC1CC1, C7H13NO3S

Harmonic vibrations (cm^-1): 36, 50, 70, 84, 90, 162, 205, 239, 250, 278, 309, 346, 361, 384, 444, 484, 526, 582, 658, 703, 735, 789, 805, 816, 847, 874, 923, 953, 962, 978, 993, 1035, 1054, 1084, 1086, 1138, 1143, 1183, 1201, 1207, 1229, 1255, 1296, 1320, 1359, 1369, 1378, 1436, 1439, 1460, 1464, 1476, 1485, 1520, 1588, 1746, 3058, 3065, 3079, 3121, 3143, 3149, 3159, 3163, 3166, 3173, 3232, 3244, 3574
Zero-point energy: 5.592 eV
Entropy at 298.15 K (vibrations below 60 cm^-1 counted as 60): 475.4 J/(mol K)
Rotational constants (GHz): 1.559, 0.482, 0.452

25
C7H13NO3S
H 1.424 2.997 1.916
C 0.629 0.927 2.022
H -1.486 -2.899 0.828
H 0.008 2.805 3.043
H -1.290 1.691 1.231
H 1.540 0.514 1.613
H -0.407 -1.472 0.797
H -0.065 -1.141 -3.088
S -1.153 -2.153 -1.332
C -0.218 1.756 1.097
H 0.128 0.315 2.756
C 0.556 2.419 2.198
C 0.239 1.952 -0.323
C 0.275 -1.407 -2.086
H 0.220 -3.091 0.333
C 0.810 -0.201 -1.324
C -0.641 -2.428 0.333
O -2.201 -1.166 -1.321
H 1.057 -2.159 -2.147
O -1.378 -3.417 -1.963
H -0.225 2.836 -0.758
H -1.032 0.617 -1.392
H 1.319 2.088 -0.348
O 1.957 -0.196 -0.911
N -0.067 0.814 -1.173

CS(=O)(=O)CC(=O)NCC=O, C5H9NO4S

Harmonic vibrations (cm^-1): 48, 72, 93, 102, 142, 174, 224, 260, 273, 303, 313, 360, 385, 459, 518, 568, 655, 664, 726, 738, 797, 813, 884, 919, 935, 988, 998, 1106, 1118, 1161, 1192, 1259, 1292, 1309, 1366, 1374, 1383, 1408, 1435, 1446, 1463, 1474, 1583, 1753, 1793, 2952, 3054, 3060, 3077, 3109, 3160, 3163, 3172, 3548
Zero-point energy: 4.130 eV
Entropy at 298.15 K (vibrations below 60 cm^-1 counted as 60): 449.2 J/(mol K)
Rotational constants (GHz): 1.748, 0.654, 0.598

20
C5H9NO4S
H -1.624 1.510 2.305
H -1.493 0.306 0.987
H -2.050 -1.066 -3.024
H 2.438 0.066 0.953
C 1.414 -0.277 1.107
H 0.168 0.170 -3.209
H 1.397 -1.026 1.894
C -1.498 -0.642 -2.168
O 0.599 -2.078 -0.226
C -0.005 -0.508 -2.372
O -2.072 -0.313 -1.161
H 0.689 0.951 -0.994
N 0.688 -0.037 -1.207
O 0.586 2.147 0.639
H -1.095 -0.153 2.685
H 0.379 -1.487 -2.658
O 1.147 1.512 2.969
C -1.086 0.638 1.940
S 0.573 1.176 1.703
C 0.846 -0.889 -0.163

CS(=O)(=O)CC(=O)NCO, C4H9NO4S

Harmonic vibrations (cm^-1): 46, 57, 106, 135, 170, 211, 251, 280, 290, 353, 386, 449, 488, 511, 537, 609, 668, 725, 739, 810, 880, 928, 979, 993, 1057, 1089, 1090, 1136, 1186, 1256, 1288, 1313, 1361, 1380, 1412, 1438, 1445, 1462, 1465, 1511, 1572, 1736, 3058, 3075, 3079, 3156, 3162, 3165, 3174, 3566, 3791
Zero-point energy: 4.031 eV
Entropy at 298.15 K (vibrations below 60 cm^-1 counted as 60): 431.3 J/(mol K)
Rotational constants (GHz): 2.249, 0.708, 0.672

19
C4H9NO4S
N 0.384 1.232 -0.612
H 0.905 1.853 1.862
C -0.745 0.845 0.018
H 0.813 -1.219 1.065
C 0.201 -2.071 0.779
O -1.163 1.393 1.028
H -1.849 -0.101 -1.593
S -0.490 -1.786 -0.818
O 0.580 -1.433 -1.713
C 1.201 2.247 0.020
O 1.673 1.851 1.280
H 2.066 2.421 -0.611
H 0.610 3.158 0.098
O -1.364 -2.869 -1.147
H 0.814 -2.963 0.680
C -1.490 -0.330 -0.589
H -0.606 -2.240 1.487
H 0.788 0.597 -1.285
H -2.328 -0.587 0.053